Bond strengths, computed (isolated molecules, 298.15 K, machine-learned potential, ±0.02 eV)

**O=CCC(O)=C[N+](=O)[O-]**

bond	radicals formed	bond dissociation enthalpy (eV)
C-C	[CH]=O + [CH2]C(O)=C[N+](=O)[O-]	3.067
C-N	[CH]=C(O)CC=O + O=[N+][O-]	3.461
C-H	O=C[CH]C(O)=C[N+](=O)[O-] + [H]	3.692
C-H	O=[C]CC(O)=C[N+](=O)[O-] + [H]	3.902
O-H	[O]C(=C[N+](=O)[O-])CC=O + [H]	4.115
C-C	[CH2]C=O + O=[N+]([O-])C=[C]O	4.174
C-O	O=CC[C]=C[N+](=O)[O-] + [OH]	5.098
C-H	O=CCC(O)=[C][N+](=O)[O-] + [H]	5.241

**COc1ccc(F)cn1**

bond	radicals formed	bond dissociation enthalpy (eV)
C-O	[CH3] + [O]c1ccc(F)cn1	3.118
C-H	[CH2]Oc1ccc(F)cn1 + [H]	4.271
C-O	C[O] + Fc1cc[c]nc1	4.528
C-H	COc1ccc(F)[c]n1 + [H]	4.733
C-H	COc1[c]cc(F)cn1 + [H]	4.969
C-H	COc1c[c]c(F)cn1 + [H]	4.979
C-F	COc1cc[c]cn1 + [F]	5.449

**C[Si](C)(C)CC(=O)C(O)S(C)(=O)=O**

bond	radicals formed	bond dissociation enthalpy (eV)
C-S	C[Si](C)(C)CC(=O)[CH]O + C[S](=O)=O	2.307
C-S	C[Si](C)(C)CC(=O)C(O)[S](=O)=O + [CH3]	3.074
C-C	C[Si](C)(C)C[C]=O + CS(=O)(=O)[CH]O	3.435
C-H	C[Si](C)(C)CC(=O)[C](O)S(C)(=O)=O + [H]	3.748
C-Si	C[Si](C)C + [CH2]C(=O)C(O)S(C)(=O)=O	3.865
C-C	[CH2][Si](C)(C)C + CS(=O)(=O)C(O)[C]=O	4.025
C-Si	[CH3] + C[Si](C)CC(=O)C(O)S(C)(=O)=O	4.061
C-H	C[Si](C)(C)[CH]C(=O)C(O)S(C)(=O)=O + [H]	4.111
C-O	C[Si](C)(C)CC(=O)[CH]S(C)(=O)=O + [OH]	4.117
C-H	[CH2][Si](C)(C)CC(=O)C(O)S(C)(=O)=O + [H]	4.405
C-H	[CH2]S(=O)(=O)C(O)C(=O)C[Si](C)(C)C + [H]	4.543
O-H	C[Si](C)(C)CC(=O)C([O])S(C)(=O)=O + [H]	4.698

**CC(=O)OC(=C=O)CCF**

bond	radicals formed	bond dissociation enthalpy (eV)
C-O	C[C]=O + [O]C(=C=O)CCF	2.662
C-C	[CH2]C(=C=O)OC(C)=O + [CH2]F	3.137
C-O	CC([O])=O + O=C=[C]CCF	3.433
C-H	CC(=O)OC(=C=O)[CH]CF + [H]	3.603
C-C	CC(=O)O[C]=C=O + [CH2]CF	3.808
C-C	[CH3] + O=[C]OC(=C=O)CCF	4.148
C-H	[CH2]C(=O)OC(=C=O)CCF + [H]	4.279
C-H	CC(=O)OC(=C=O)C[CH]F + [H]	4.335
C-F	[CH2]CC(=C=O)OC(C)=O + [F]	4.902